**Calculated bond dissociation enthalpies (isolated molecules, 298.15 K, ±0.5 kcal/mol)**

O=C(O)CC(=O)c1cccc(C(F)(F)F)c1

| bond | radicals formed | bond dissociation enthalpy (kcal/mol) |
| --- | --- | --- |
| C-C | [CH2]C(=O)O + O=[C]c1cccc(C(F)(F)F)c1 | 78.3 |
| C-C | O=[C]O + [CH2]C(=O)c1cccc(C(F)(F)F)c1 | 84.3 |
| C-H | O=C(O)[CH]C(=O)c1cccc(C(F)(F)F)c1 + hydrogen atom ([H]) | 91.3 |
| C-C | O=[C]CC(=O)O + FC(F)(F)c1c[c]ccc1 | 98.3 |
| C-O | O=[C]CC(=O)c1cccc(C(F)(F)F)c1 + hydroxyl radical ([OH]) | 108.9 |
| C-C | O=C(O)CC(=O)c1c[c]ccc1 + F[C](F)F | 109.2 |
| O-H | [O]C(=O)CC(=O)c1cccc(C(F)(F)F)c1 + hydrogen atom ([H]) | 110.4 |
| C-H | O=C(O)CC(=O)c1[c]ccc(C(F)(F)F)c1 + hydrogen atom ([H]) | 112.4 |
| C-H | O=C(O)CC(=O)c1[c]c(C(F)(F)F)ccc1 + hydrogen atom ([H]) | 112.9 |
| C-H | O=C(O)CC(=O)c1c[c]cc(C(F)(F)F)c1 + hydrogen atom ([H]) | 113.4 |
| C-H | O=C(O)CC(=O)c1cc[c]c(C(F)(F)F)c1 + hydrogen atom ([H]) | 114.3 |
| C-F | O=C(O)CC(=O)c1cccc([C](F)F)c1 + fluorine atom ([F]) | 118.6 |

C1CCNNCC1

| bond | radicals formed | bond dissociation enthalpy (kcal/mol) |
| --- | --- | --- |
| N-H | C1CC[N]NCC1 + hydrogen atom ([H]) | 77.7 |
| C-H | [CH]1CCCCNN1 + hydrogen atom ([H]) | 89.9 |
| C-H | [CH]1CCNNCC1 + hydrogen atom ([H]) | 96.7 |
| C-H | [CH]1CCCNNC1 + hydrogen atom ([H]) | 98.1 |

NC(=O)CC=NCBr

| bond | radicals formed | bond dissociation enthalpy (kcal/mol) |
| --- | --- | --- |
| C-Br | [CH2]N=CCC(N)=O + bromine atom ([Br]) | 57.6 |
| C-N | [N]=CCC(N)=O + [CH2]Br | 75.5 |
| C-C | N[C]=O + [CH2]C=NCBr | 76.4 |
| C-H | NC(=O)[CH]C=NCBr + hydrogen atom ([H]) | 85.8 |
| C-H | NC(=O)CC=N[CH]Br + hydrogen atom ([H]) | 86.8 |
| C-C | [CH2]C(N)=O + [CH]=NCBr | 89.4 |
| C-H | NC(=O)C[C]=NCBr + hydrogen atom ([H]) | 97.8 |
| C-N | amino radical ([NH2]) + O=[C]CC=NCBr | 100.8 |
| N-H | [NH]C(=O)CC=NCBr + hydrogen atom ([H]) | 114.2 |

C#Cc1cc(S)cc(CN)n1

| bond | radicals formed | bond dissociation enthalpy (kcal/mol) |
| --- | --- | --- |
| C-N | C#Cc1cc(S)cc([CH2])n1 + amino radical ([NH2]) | 75.6 |
| C-H | C#Cc1cc(S)cc([CH]N)n1 + hydrogen atom ([H]) | 76.4 |
| S-H | C#Cc1cc([S])cc(CN)n1 + hydrogen atom ([H]) | 84.4 |
| C-S | C#Cc1c[c]cc(CN)n1 + sulfanyl radical ([SH]) | 88.0 |
| C-C | C#Cc1cc(S)c[c]n1 + [CH2]N | 92.8 |
| N-H | C#Cc1cc(S)cc(C[NH])n1 + hydrogen atom ([H]) | 99.4 |
| C-H | C#Cc1cc(S)[c]c(CN)n1 + hydrogen atom ([H]) | 113.9 |
| C-H | C#Cc1[c]c(S)cc(CN)n1 + hydrogen atom ([H]) | 114.4 |
| C-H | [C]#Cc1cc(S)cc(CN)n1 + hydrogen atom ([H]) | 132.4 |
| C-C | [C]#C + NCc1cc(S)c[c]n1 | 132.9 |

CN(C)COC(=O)NCC=O

| bond | radicals formed | bond dissociation enthalpy (kcal/mol) |
| --- | --- | --- |
| C-C | [CH2]NC(=O)OCN(C)C + formyl radical ([CH]=O) | 77.7 |
| C-H | CN(C)COC(=O)N[CH]C=O + hydrogen atom ([H]) | 79.0 |
| C-N | methyl radical ([CH3]) + C[N]COC(=O)NCC=O | 81.9 |
| C-N | C[N]C + [CH2]OC(=O)NCC=O | 83.3 |
| C-O | [CH2]N(C)C + [O]C(=O)NCC=O | 85.8 |
| C-N | CN(C)COC([NH])=O + [CH2]C=O | 88.5 |
| C-H | CN(C)COC(=O)NC[C]=O + hydrogen atom ([H]) | 90.7 |
| C-H | [CH2]N(C)COC(=O)NCC=O + hydrogen atom ([H]) | 94.9 |
| C-H | CN(C)[CH]OC(=O)NCC=O + hydrogen atom ([H]) | 96.2 |
| C-O | CN(C)C[O] + O=[C]NCC=O | 99.3 |
| C-N | CN(C)CO[C]=O + [NH]CC=O | 99.9 |
| N-H | CN(C)COC(=O)[N]CC=O + hydrogen atom ([H]) | 109.0 |

C=C(COC=Cc1ccccc1)C(=O)OC

| bond | radicals formed | bond dissociation enthalpy (kcal/mol) |
| --- | --- | --- |
| C-O | [CH2]C(=C)C(=O)OC + [O]C=Cc1ccccc1 | 43.6 |
| C-H | C=C([CH]OC=Cc1ccccc1)C(=O)OC + hydrogen atom ([H]) | 82.5 |
| C-O | C=C(COC=Cc1ccccc1)C([O])=O + methyl radical ([CH3]) | 88.4 |
| C-H | [CH2]OC(=O)C(=C)COC=Cc1ccccc1 + hydrogen atom ([H]) | 99.3 |
| C-O | C=C([C]=O)COC=Cc1ccccc1 + methoxy radical (C[O]) | 99.8 |
| C-O | C=C(C[O])C(=O)OC + [CH]=Cc1ccccc1 | 100.0 |
| C-C | C=[C]C(=O)OC + [CH2]OC=Cc1ccccc1 | 100.6 |
| C-H | C=C(COC=[C]c1ccccc1)C(=O)OC + hydrogen atom ([H]) | 104.0 |
| C-C | C=[C]COC=Cc1ccccc1 + CO[C]=O | 104.0 |
| C-H | C=C(CO[C]=Cc1ccccc1)C(=O)OC + hydrogen atom ([H]) | 108.1 |
| C-H | C=C(COC=Cc1c[c]ccc1)C(=O)OC + hydrogen atom ([H]) | 112.5 |
| C-H | C=C(COC=Cc1[c]cccc1)C(=O)OC + hydrogen atom ([H]) | 112.6 |
| C-H | C=C(COC=Cc1cc[c]cc1)C(=O)OC + hydrogen atom ([H]) | 112.9 |
| C-H | [CH]=C(COC=Cc1ccccc1)C(=O)OC + hydrogen atom ([H]) | 113.4 |
| C-C | [CH]=COCC(=C)C(=O)OC + phenyl radical ([c]1ccccc1) | 117.9 |